Enthalpies of homolysis of COC(CCF)OC, calculated (isolated molecules, 298.15 K, machine-learned potential, ±1.9 kJ/mol):

bond  radicals formed                       enthalpy of homolysis (kJ/mol)
C-O   [CH3] (methyl radical) + COC([O])CCF  344.2
C-O   C[O] (methoxy radical) + CO[CH]CCF    370.9
C-C   CO[CH]OC + [CH2]CF                    375.3
C-C   [CH2]C(OC)OC + [CH2]F                 389.7
C-F   [CH2]CC(OC)OC + [F] (fluorine atom)   471.8
C-H   [CH2]OC(CCF)OC + [H] (hydrogen atom)  406.6
C-H   CO[C](CCF)OC + [H] (hydrogen atom)    404.2
C-H   COC([CH]CF)OC + [H] (hydrogen atom)   426.1
C-H   COC(C[CH]F)OC + [H] (hydrogen atom)   418.9